Proton affinities (calculated, gas phase, 298.15 K, from a machine-learned potential, ±0.5 kcal/mol)

CON1CC(C=O)CC1=O:

ion formed: atom, proton affinity (kcal/mol)
CON1CC(C=O)CC1=[OH+]: O, 213.3
C[OH+]N1CC(C=O)CC1=O: O, 191.5

O=C(O)c1cc(S)ccn1:

O=C(O)c1cc(S)cc[nH+]1: N, 220.8
OC(=[OH+])c1cc(S)ccn1: O, 202.0
O=C(O)c1cc([SH2+])ccn1: S, 173.1

CNc1ncccc1Cl:

CNc1[nH+]cccc1Cl: N, 226.2
C[NH2+]c1ncccc1Cl: N, 212.9

COC(=O)c1cc(C#N)cc(SC)c1:

COC(=[OH+])c1cc(C#N)cc(SC)c1: O, 195.3
COC(=O)c1cc(C#[NH+])cc(SC)c1: N, 194.8
COC(=O)c1cc(C#N)cc([SH+]C)c1: S, 191.1
C[OH+]C(=O)c1cc(C#N)cc(SC)c1: O, 175.1

FC(F)(F)OC12CCNCC1NC2:

FC(F)(F)OC12CC[NH2+]CC1NC2: N, 227.3
FC(F)(F)OC12CCNCC1[NH2+]C2: N, 226.2

CCC(=O)OC(=O)CP(C)C:

CCC(=O)OC(=O)C[PH+](C)C: P, 226.6
CCC(=O)OC(=[OH+])CP(C)C: O, 206.8
CCC(=[OH+])OC(=O)CP(C)C: O, 204.4

O=COc1ncncn1:

O=COc1ncnc[nH+]1: N, 202.6
O=COc1nc[nH+]cn1: N, 200.8
[OH+]=COc1ncncn1: O, 184.4